Calculated reaction enthalpies from bond strengths (gas phase, 298.15 K, bond dissociation enthalpies in kJ/mol, ±2 kJ/mol)

FC(F)(F)OC1C=N1 + N → NOC(F)(F)F + C1=NC1
Broken: O-C in FC(F)(F)OC1C=N1 436.9, N-H in N 448.6
Formed: O-N in NOC(F)(F)F 278.8, C-H in C1=NC1 431.9
ΔH = 885.5 - 710.7 = 174.8 kJ/mol